**Vibrations (computed, isolated molecules, harmonic)**

N#C/C=C/c1cccs1, C7H5NS:

Harmonic vibrations (cm^-1): 79, 99, 100, 213, 279, 383, 443, 487, 529, 586, 640, 716, 718, 770, 818, 855, 875, 922, 977, 1018, 1067, 1102, 1230, 1254, 1305, 1324, 1394, 1468, 1559, 1667, 2270, 3176, 3188, 3214, 3232, 3256
Zero-point energy: 61.8 kcal/mol
Entropy at 298.15 K (vibrations below 60 cm^-1 counted as 60): 378.4 J/(mol K)
Rotational constants (GHz): 5.021, 0.679, 0.598

N#C/C=C\c1cccs1, C7H5NS:

Harmonic vibrations (cm^-1): 44, 124, 167, 214, 323, 367, 460, 540, 549, 613, 649, 720, 746, 760, 805, 863, 877, 934, 972, 982, 1075, 1096, 1152, 1226, 1298, 1398, 1430, 1466, 1559, 1644, 2266, 3170, 3213, 3224, 3242, 3257
Zero-point energy: 62.1 kcal/mol
Entropy at 298.15 K (vibrations below 60 cm^-1 counted as 60): 372.3 J/(mol K)
Rotational constants (GHz): 3.278, 0.930, 0.724

NCCC(=S)OCc1cccs1, C8H11NOS2:

Harmonic vibrations (cm^-1): 20, 23, 47, 74, 107, 133, 188, 219, 258, 295, 315, 383, 429, 487, 526, 580, 615, 657, 707, 717, 756, 784, 848, 866, 871, 877, 914, 920, 985, 996, 1028, 1065, 1100, 1101, 1157, 1204, 1223, 1240, 1245, 1290, 1316, 1362, 1383, 1392, 1402, 1408, 1478, 1481, 1496, 1502, 1586, 1673, 3054, 3059, 3063, 3103, 3116, 3131, 3210, 3228, 3256, 3497, 3578
Zero-point energy: 114.4 kcal/mol
Entropy at 298.15 K (vibrations below 60 cm^-1 counted as 60): 475.0 J/(mol K)
Rotational constants (GHz): 1.422, 0.326, 0.306